## Vibrations, calculated (isolated molecules, harmonic)

### COC(=O)CC(=O)OCc1ccccc1, C11H12O4

Frequencies (harmonic, cm-1): 16, 37, 39, 46, 73, 106, 137, 161, 196, 238, 292, 314, 363, 400, 410, 425, 498, 569, 616, 627, 629, 692, 711, 770, 807, 836, 857, 862, 869, 941, 968, 991, 1009, 1011, 1020, 1035, 1050, 1071, 1110, 1174, 1178, 1186, 1200, 1220, 1241, 1250, 1284, 1316, 1332, 1339, 1367, 1404, 1460, 1479, 1490, 1493, 1501, 1505, 1535, 1635, 1656, 1798, 1817, 3064, 3093, 3098, 3148, 3154, 3162, 3172, 3180, 3183, 3192, 3200, 3208
Zero-point energy: 565 kJ/mol
Entropy at 298.15 K (vibrations below 60 cm^-1 counted as 60): 504.7 J/(mol K)
Rotational constants (GHz): 0.878, 0.500, 0.396

### COC(=O)CC(=O)OCc1ccco1, C9H10O5

Frequencies (harmonic, cm-1): 16, 38, 41, 48, 75, 117, 148, 169, 197, 240, 263, 341, 362, 396, 466, 590, 606, 612, 647, 694, 752, 763, 800, 840, 862, 890, 901, 925, 937, 968, 1004, 1028, 1036, 1048, 1111, 1175, 1186, 1188, 1216, 1237, 1255, 1257, 1307, 1329, 1375, 1408, 1434, 1459, 1480, 1481, 1497, 1509, 1541, 1644, 1798, 1812, 3069, 3091, 3104, 3149, 3152, 3168, 3185, 3261, 3274, 3292
Zero-point energy: 486 kJ/mol
Entropy at 298.15 K (vibrations below 60 cm^-1 counted as 60): 494.0 J/(mol K)
Rotational constants (GHz): 2.236, 0.272, 0.266

### COC(=O)CC(=O)OCc1ccncc1, C10H11NO4

Frequencies (harmonic, cm-1): 28, 33, 40, 53, 79, 116, 143, 166, 196, 234, 296, 314, 361, 385, 396, 431, 506, 569, 612, 630, 677, 694, 761, 799, 811, 854, 866, 877, 892, 970, 983, 1005, 1009, 1015, 1041, 1065, 1093, 1111, 1180, 1187, 1220, 1238, 1246, 1253, 1258, 1297, 1314, 1335, 1373, 1403, 1446, 1459, 1479, 1496, 1501, 1506, 1532, 1614, 1650, 1799, 1817, 3065, 3095, 3096, 3150, 3157, 3158, 3171, 3176, 3180, 3191, 3209
Zero-point energy: 534 kJ/mol
Entropy at 298.15 K (vibrations below 60 cm^-1 counted as 60): 501.5 J/(mol K)
Rotational constants (GHz): 0.882, 0.511, 0.400